Relaxed molecules: calculated positions (Å); atoms in no particular order

{"atoms": ["H", "H", "C", "C", "C", "O", "H", "C", "H", "H", "H", "C", "C", "H", "H", "C", "O", "C", "C", "C", "H", "O", "H", "C", "H", "H", "H", "H", "H", "H", "H", "N"],
 "positions": [[-2.544, 2.058, -1.744], [3.33, -3.955, -1.112], [-1.782, 0.48, -0.491], [-0.853, 5.127, 0.039], [0.558, -1.832, 0.55], [-1.494, 4.078, -0.657], [1.813, -4.388, -1.493], [2.072, -2.356, -1.413], [-1.193, 5.18, 1.076], [1.395, -3.571, 0.696], [-0.467, -2.233, 2.645], [0.687, -1.915, -0.962], [-1.93, 1.796, -0.895], [-0.009, 3.275, 1.485], [-1.126, 6.04, -0.477], [-0.79, -1.285, 1.014], [-0.858, -1.38, 2.426], [-0.992, 0.148, 0.61], [-0.364, 1.173, 1.306], [-0.504, 2.504, 0.917], [2.818, -1.698, -0.965], [0.678, -3.11, 1.161], [0.232, 5.009, 0.021], [-1.288, 2.815, -0.191], [-2.295, -0.303, -1.034], [0.476, -0.934, -1.392], [2.158, -2.251, -2.497], [-0.067, -2.61, -1.346], [1.336, -1.162, 0.941], [-1.574, -1.904, 0.558], [0.226, 0.933, 2.179], [2.359, -3.725, -0.956]]}

Bonds of each atom but hydrogen, with their lengths:
C3: C13 1.385, C18 1.395, H25 1.082
C4: O6 1.413, H9 1.093, H15 1.084, H23 1.092
C5: C12 1.520, C16 1.527, O22 1.422, H29 1.099
O6: C4 1.413, C24 1.362
C8: C12 1.522, H21 1.091, H27 1.092, N32 1.472
C12: C5 1.520, C8 1.522, H26 1.092, H28 1.095
C13: H1 1.080, C3 1.385, C24 1.395
C16: C5 1.527, O17 1.417, C18 1.503, H30 1.098
O17: H11 0.964, C16 1.417
C18: C3 1.395, C16 1.503, C19 1.389
C19: C18 1.389, C20 1.394, H31 1.081
C20: H14 1.078, C19 1.394, C24 1.392
O22: C5 1.422, H10 0.971
C24: O6 1.362, C13 1.395, C20 1.392
N32: H2 1.010, H7 1.013, C8 1.472

Aromatic bonds: C3:C13, C3:C18, C13:C24, C18:C19, C19:C20, C20:C24

SMILES: COc1ccc([C@H](O)[C@@H](O)CCN)cc1

Atoms in the order of the SMILES: C4, O6, C24, C20, C19, C18, C16, O17, C5, O22, C12, C8, N32, C3, C13

{"atoms": ["H", "H", "H", "C", "C", "H", "C", "H", "C", "C", "H", "H", "C", "C", "H", "N", "H", "C"],
 "positions": [[2.19, 0.915, 2.737], [-2.999, 0.483, -3.578], [-0.949, 0.751, -2.311], [-2.913, 0.092, -2.576], [-0.554, -0.197, 0.271], [-3.772, -0.42, -2.164], [-1.786, 0.232, -1.865], [2.675, 1.01, 0.256], [1.792, 0.541, 0.669], [-1.647, -0.282, -0.517], [-0.624, -0.64, 1.256], [-2.519, -0.786, -0.116], [2.955, -0.948, 2.237], [0.701, 0.424, -0.103], [0.774, 0.825, -1.106], [3.78, -1.752, 2.337], [0.982, -0.327, 2.475], [1.917, 0.077, 2.095]]}

Bonds of each atom but hydrogen, with their lengths:
C4: H2 1.079, H6 1.082, C7 1.340
C5: C10 1.350, H11 1.082, C14 1.449
C7: H3 1.081, C4 1.340, C10 1.449
C9: H8 1.082, C14 1.342, C18 1.505
C10: C5 1.350, C7 1.449, H12 1.084
C13: N16 1.156, C18 1.466
C14: C5 1.449, C9 1.342, H15 1.083
N16: C13 1.156
C18: H1 1.090, C9 1.505, C13 1.466, H17 1.087

Double bonds: C4=C7, C5=C10, C9=C14
Triple bond: C13#N16

SMILES: C=C/C=C\C=C/CC#N

Atoms in the order of the SMILES: C4, C7, C10, C5, C14, C9, C18, C13, N16

{"atoms": ["O", "C", "C", "C", "O", "H", "C", "N", "C", "N", "O", "C", "O", "H", "H", "H", "H", "H"],
 "positions": [[-0.59, 1.324, -1.119], [0.136, 2.47, 2.158], [-0.256, 1.219, 0.035], [0.66, 0.122, 0.522], [-1.448, -1.576, -0.216], [-1.704, 1.75, 1.491], [-0.8, 2.198, 1.072], [0.907, 2.657, 3.0], [-0.42, -1.665, -0.792], [-0.341, -2.684, -1.964], [0.76, -2.827, -2.477], [0.864, -0.941, -0.538], [-1.367, -3.253, -2.262], [0.25, -0.298, 1.441], [-1.082, 3.119, 0.569], [1.612, -1.675, -0.237], [1.614, 0.578, 0.795], [1.208, -0.517, -1.478]]}

Bonds of each atom but hydrogen, with their lengths:
O1: C3 1.206
C2: C7 1.459, N8 1.157
C3: O1 1.206, C4 1.510, C7 1.526
C4: C3 1.510, C12 1.515, H14 1.090, H17 1.092
O5: C9 1.182
C7: C2 1.459, C3 1.526, H6 1.092, H15 1.087
N8: C2 1.157
C9: O5 1.182, N10 1.555, C12 1.496
N10: C9 1.555, O11 1.223, O13 1.210
O11: N10 1.223
C12: C4 1.515, C9 1.496, H16 1.090, H18 1.087
O13: N10 1.210

Double bonds: O1=C3, O5=C9, N10=O11
Triple bond: C2#N8

SMILES: N#CCC(=O)CCC(=O)[N+](=O)[O-]

Atoms in the order of the SMILES: N8, C2, C7, C3, O1, C4, C12, C9, O5, N10, O11, O13

{"atoms": ["H", "H", "N", "O", "H", "H", "H", "O", "C", "C", "C", "H", "O", "H"],
 "positions": [[2.653, -1.263, 0.151], [0.093, -1.16, 0.401], [0.729, -0.426, 0.144], [-2.096, -0.249, 1.056], [2.134, -0.553, 1.692], [-1.278, 0.271, -2.013], [-1.74, 1.426, -0.745], [0.848, 1.606, -0.882], [-1.237, 0.481, -0.944], [2.097, -0.447, 0.609], [0.223, 0.615, -0.542], [2.554, 0.497, 0.326], [-1.924, -0.601, -0.346], [-3.058, -0.197, 1.094]]}

Bonds of each atom but hydrogen, with their lengths:
N3: H2 1.005, C10 1.445, C11 1.345
O4: O13 1.456, H14 0.964
O8: C11 1.220
C9: H6 1.090, H7 1.089, C11 1.520, O13 1.414
C10: H1 1.088, N3 1.445, H5 1.089, H12 1.086
C11: N3 1.345, O8 1.220, C9 1.520
O13: O4 1.456, C9 1.414

Double bond: O8=C11

SMILES: CNC(=O)COO

Atoms in the order of the SMILES: C10, N3, C11, O8, C9, O13, O4

{"atoms": ["C", "C", "C", "C", "C", "H", "H", "H", "H", "H", "C", "O", "C", "H", "H", "H", "C", "C", "O", "H", "H", "C", "H", "H", "H", "H", "C", "H", "C", "C", "O", "H"],
 "positions": [[1.392, -0.211, 0.752], [2.849, -1.535, 2.166], [-1.749, 1.912, -0.047], [-1.589, 0.015, -1.706], [1.576, -1.205, 1.712], [4.952, -1.125, 2.015], [-0.701, -0.451, 0.86], [4.652, 0.641, 0.304], [0.072, -1.336, -1.332], [0.527, 0.288, -1.824], [3.962, -0.872, 1.663], [-3.205, -2.954, -0.31], [-0.171, -0.283, -1.206], [-0.217, 1.892, 1.481], [-2.975, 1.665, -1.812], [0.379, 2.213, -0.138], [-0.333, 1.612, 0.434], [3.792, 0.12, 0.702], [-2.174, -2.121, -0.871], [-1.963, 2.977, 0.055], [2.97, -2.308, 2.911], [-2.634, -0.869, -1.064], [-1.296, 2.079, -2.144], [0.713, -1.726, 2.104], [-3.935, -2.302, -0.257], [-2.469, 1.385, 0.585], [0.008, 0.129, 0.26], [2.404, 1.22, -0.497], [2.519, 0.445, 0.251], [-1.948, 1.486, -1.498], [-3.765, -0.561, -0.774], [-1.643, -0.225, -2.772]]}

Bonds of each atom but hydrogen, with their lengths:
C1: C5 1.394, C27 1.508, C29 1.397
C2: C5 1.391, C11 1.390, H21 1.080
C3: C17 1.525, H20 1.091, H26 1.093, C30 1.525
C4: C13 1.533, C22 1.512, C30 1.528, H32 1.094
C5: C1 1.394, C2 1.391, H24 1.082
C11: C2 1.390, H6 1.081, C18 1.392
O12: O19 1.439, H25 0.980
C13: C4 1.533, H9 1.088, H10 1.093, C27 1.533
C17: C3 1.525, H14 1.090, H16 1.093, C27 1.532
C18: H8 1.081, C11 1.392, C29 1.389
O19: O12 1.439, C22 1.348
C22: C4 1.512, O19 1.348, O31 1.208
C27: C1 1.508, H7 1.095, C13 1.533, C17 1.532
C29: C1 1.397, C18 1.389, H28 1.083
C30: C3 1.525, C4 1.528, H15 1.089, H23 1.093
O31: C22 1.208

Double bond: C22=O31
Aromatic bonds: C1:C5, C1:C29, C2:C5, C2:C11, C11:C18, C18:C29

SMILES: O=C(OO)[C@H]1CCC[C@H](c2ccccc2)C1

Atoms in the order of the SMILES: O31, C22, O19, O12, C4, C30, C3, C17, C27, C1, C5, C2, C11, C18, C29, C13

{"atoms": ["H", "C", "H", "O", "H", "C", "H", "H", "H", "C", "C", "C", "C", "H", "H", "H", "C", "C", "C", "H", "C", "C", "H", "H"],
 "positions": [[1.071, 1.314, -2.884], [0.802, 0.074, 0.346], [-0.114, -1.784, 0.674], [1.905, 0.173, 0.823], [2.306, 1.185, -1.636], [-1.565, -0.286, 0.14], [-1.669, 0.678, -1.833], [-1.981, 0.61, 0.603], [0.553, -0.926, 2.869], [0.33, 0.744, -0.939], [1.399, 0.723, -2.029], [1.944, -1.768, -2.813], [-0.989, 1.853, 3.227], [-1.162, -1.323, 2.843], [-0.809, -0.861, -1.808], [0.14, 1.787, -0.665], [1.712, -0.636, -2.472], [-0.998, 0.055, -1.246], [-0.729, 0.724, 2.897], [-2.348, -1.041, 0.1], [-0.412, -0.633, 2.455], [-0.342, -0.745, 0.933], [-1.21, 2.845, 3.536], [2.169, -2.759, -3.12]]}

Bonds of each atom but hydrogen, with their lengths:
C2: O4 1.206, C10 1.524, C22 1.524
O4: C2 1.206
C6: H8 1.091, C18 1.536, H20 1.088, C22 1.528
C10: C2 1.524, C11 1.527, H16 1.095, C18 1.527
C11: H1 1.090, H5 1.091, C10 1.527, C17 1.463
C12: C17 1.205, H24 1.062
C13: C19 1.205, H23 1.062
C17: C11 1.463, C12 1.205
C18: C6 1.536, H7 1.088, C10 1.527, H15 1.091
C19: C13 1.205, C21 1.462
C21: H9 1.090, H14 1.090, C19 1.462, C22 1.528
C22: C2 1.524, H3 1.095, C6 1.528, C21 1.528

Double bond: C2=O4
Triple bonds: C12#C17, C13#C19

SMILES: C#CC[C@H]1CC[C@H](CC#C)C1=O

Atoms in the order of the SMILES: C12, C17, C11, C10, C18, C6, C22, C21, C19, C13, C2, O4

{"atoms": ["C", "F", "N", "C", "N", "H", "C", "F", "H", "C", "H", "H"],
 "positions": [[1.652, 0.387, 0.037], [2.188, 0.013, -1.16], [-0.72, 0.363, -0.757], [-0.401, -0.839, 1.035], [-1.732, -0.945, 0.715], [2.261, -0.033, 0.834], [0.243, -0.034, 0.137], [1.76, 1.746, 0.08], [-0.58, 0.961, -1.551], [-1.883, -0.213, -0.363], [0.017, -1.344, 1.889], [-2.807, -0.064, -0.895]]}

Bonds of each atom but hydrogen, with their lengths:
C1: F2 1.364, H6 1.087, C7 1.474, F8 1.364
F2: C1 1.364
N3: C7 1.373, H9 1.004, C10 1.356
C4: N5 1.373, C7 1.367, H11 1.077
N5: C4 1.373, C10 1.312
C7: C1 1.474, N3 1.373, C4 1.367
F8: C1 1.364
C10: N3 1.356, N5 1.312, H12 1.077

Aromatic bonds: N3:C7, N3:C10, C4:N5, C4:C7, N5:C10

SMILES: FC(F)c1cnc[nH]1

Atoms in the order of the SMILES: F8, C1, F2, C7, C4, N5, C10, N3

{"atoms": ["C", "H", "H", "H", "C", "H", "H", "C", "Br", "H", "O", "H", "C", "H", "C", "C", "H"],
 "positions": [[-0.558, 1.771, -0.829], [-0.999, 2.698, -0.496], [1.34, -0.345, -1.296], [-0.912, -2.707, 1.919], [-0.527, 0.363, -0.257], [0.888, -1.332, 2.409], [1.168, 0.649, 1.023], [0.318, -0.035, -1.516], [0.785, 2.339, -3.397], [0.858, -1.806, 0.702], [-0.989, -1.791, 1.649], [-0.148, -0.75, -2.192], [0.175, 0.196, 1.078], [-1.501, -0.125, -0.238], [0.318, -1.256, 1.48], [0.162, 1.412, -1.895], [-0.382, 0.721, 1.857]]}

Bonds of each atom but hydrogen, with their lengths:
C1: H2 1.079, C5 1.520, C16 1.336
C5: C1 1.520, C8 1.568, C13 1.518, H14 1.090
C8: H3 1.090, C5 1.568, H12 1.089, C16 1.504
Br9: C16 1.872
O11: H4 0.958, C15 1.422
C13: C5 1.518, H7 1.093, C15 1.513, H17 1.092
C15: H6 1.093, H10 1.095, O11 1.422, C13 1.513
C16: C1 1.336, C8 1.504, Br9 1.872

Double bond: C1=C16

SMILES: OCC[C@H]1C=C(Br)C1

Atoms in the order of the SMILES: O11, C15, C13, C5, C1, C16, Br9, C8